Enthalpies of isomers, computed (isolated molecules, 298.15 K):

C19H32O4 (±1.4 kJ/mol):

isomer	ΔH relative to the lowest isomer listed (kJ/mol)
COC[C@](C)(COCCC(=O)[C@H]1CC[C@H]2CCC[C@H]21)C1COC1	0.0
COC[C@](C)(COCCC(=O)[C@@H]1CC[C@H]2CCC[C@H]21)C1COC1	3.0
COC[C@](C)(COCCC(=O)[C@H]1CC[C@@H]2CCC[C@@H]21)C1COC1	7.2
COC[C@](C)(COCCC(=O)[C@H]1CC[C@@H]2CCC[C@H]21)C1COC1	41.7

C14H26N4S2Si (±1.3 kJ/mol):

isomer	ΔH relative to the lowest isomer listed (kJ/mol)
C[Si](C)(C)c1nsnc1N[C@H]1CC[C@H]2NCCCC[C@@H]2S1	0.0
C[Si](C)(C)c1nsnc1N[C@H]1CC[C@@H]2NCCCC[C@H]2S1	4.1
C[Si](C)(C)c1nsnc1N[C@H]1CC[C@@H]2NCCCC[C@@H]2S1	5.9
C[Si](C)(C)c1nsnc1N[C@H]1CC[C@H]2NCCCC[C@H]2S1	12.7

C15H18O (±3 kJ/mol):

isomer	ΔH relative to the lowest isomer listed (kJ/mol)
CC(=O)C[C@H]1C[C@H]1/C=C/c1ccc(C)cc1	0.0
CC(=O)C[C@H]1C[C@H]1/C=C/Cc1ccccc1	15.4
C=C(C)[C@H]1C[C@H]1/C=C/c1ccc(OC)cc1	98.1
C=CC[C@H]1C[C@@H]1/C=C/c1ccc(OC)cc1	112.7
C=CC/C=C/[C@H]1C[C@H]1c1ccc(OC)cc1	125.7
C(=C\[C@H]1C[C@@H]1Oc1ccccc1)/C1CCC1	138.2

C14H21NO (±1.1 kJ/mol):

isomer	ΔH relative to the lowest isomer listed (kJ/mol)
C=Cc1ccoc1C[C@H]1CCNC[C@H](C)C1	0.0
C=Cc1ccoc1C[C@H]1CCNC[C@@H](C)C1	0.5

C8H15O2PS2 (±1 kJ/mol):

isomer	ΔH relative to the lowest isomer listed (kJ/mol)
C=C[C@H](S/C=C/P(C)C)S(C)(=O)=O	0.0
C=C[C@H](S/C=C\P(C)C)S(C)(=O)=O	3.3

C6H9BO5 (±0.9 kJ/mol):

isomer	ΔH relative to the lowest isomer listed (kJ/mol)
COC(=O)/C=C/C(=O)CB(O)O	0.0
COC(=O)/C=C\C(=O)CB(O)O	9.8

C8H14N2O4S (±1 kJ/mol):

isomer	ΔH relative to the lowest isomer listed (kJ/mol)
CC(=O)N[C@H]1O[C@H]2CC[C@H]2[C@@H]1S(N)(=O)=O	0.0
CC(=O)N[C@H]1O[C@H]2CC[C@H]2[C@H]1S(N)(=O)=O	3.6
CC(=O)N[C@H]1O[C@H]2CC[C@@H]2[C@@H]1S(N)(=O)=O	103.0
CC(=O)N[C@H]1O[C@H]2CC[C@@H]2[C@H]1S(N)(=O)=O	105.5

C13H15F3N2O2 (±1.3 kJ/mol):

isomer	ΔH relative to the lowest isomer listed (kJ/mol)
FC(F)(F)Oc1cccc(O[C@H]2C[C@@H]3CCC[C@@H]3N2)n1	0.0
FC(F)(F)Oc1cccc(O[C@H]2C[C@H]3CCC[C@H]3N2)n1	0.8
FC(F)(F)Oc1cccc(O[C@H]2C[C@@H]3CCC[C@H]3N2)n1	44.1
FC(F)(F)Oc1cccc(O[C@H]2C[C@H]3CCC[C@@H]3N2)n1	50.6